# Proton affinities (computed, gas phase, 298.15 K, ±2 kJ/mol)

## NCc1cocc1-c1ccccc1

ion formed: atom; proton affinity (kJ/mol)
[NH3+]Cc1cocc1-c1ccccc1: N; 939

## O=CC1CCC(O)C1

OC1CCC(C=[OH+])C1: O; 874

## COC(=O)CNC(=O)NCO

COC(=O)CNC(=[OH+])NCO: O; 909

## c1cnc2c(c1)CCCC1NCNC21

c1c[nH+]c2c(c1)CCCC1NCNC21: N; 998
c1cnc2c(c1)CCCC1NC[NH2+]C21: N; 996
c1cnc2c(c1)CCCC1[NH2+]CNC21: N; 961